Bond dissociation enthalpies (computed, gas phase, 298.15 K, some bonds left out, from a machine-learned potential, ±0.6 kcal/mol)

NC(O)(CCl)CCO:

bond: radicals formed; bond dissociation enthalpy (kcal/mol)
- O-H: NC([O])(CCl)CCO + [H] (hydrogen atom); 107.3
- O-H: NC(O)(CCl)CC[O] + [H] (hydrogen atom); 107.2
- N-H: [NH]C(O)(CCl)CCO + [H] (hydrogen atom); 104.3
- C-H: NC(O)([CH]CO)CCl + [H] (hydrogen atom); 100.2
- C-H: NC(O)([CH]Cl)CCO + [H] (hydrogen atom); 99.9
- C-O: [CH2]CC(N)(O)CCl + [OH] (hydroxyl radical); 94.9
- C-O: N[C](CCl)CCO + [OH] (hydroxyl radical); 92.4
- C-H: NC(O)(CCl)C[CH]O + [H] (hydrogen atom); 92.3
- C-C: [CH2]C(N)(O)CCl + [CH2]O; 88.9
- C-Cl: [CH2]C(N)(O)CCO + [Cl] (chlorine atom); 86.6
- C-N: [NH2] (amino radical) + OCC[C](O)CCl; 85.2
- C-C: N[C](O)CCO + [CH2]Cl; 84.5

NC(O)(COC(F)(F)F)c1ccco1:

- C-F: NC(O)(CO[C](F)F)c1ccco1 + [F] (fluorine atom); 128.2
- C-H: NC(O)(COC(F)(F)F)c1[c]cco1 + [H] (hydrogen atom); 120.5
- C-H: NC(O)(COC(F)(F)F)c1cc[c]o1 + [H] (hydrogen atom); 120.2
- C-H: NC(O)(COC(F)(F)F)c1c[c]co1 + [H] (hydrogen atom); 120.0
- O-H: NC([O])(COC(F)(F)F)c1ccco1 + [H] (hydrogen atom); 107.8
- C-C: N[C](O)COC(F)(F)F + [c]1ccco1; 106.5
- N-H: [NH]C(O)(COC(F)(F)F)c1ccco1 + [H] (hydrogen atom); 104.3
- C-O: NC(O)(C[O])c1ccco1 + F[C](F)F; 103.9
- C-H: NC(O)([CH]OC(F)(F)F)c1ccco1 + [H] (hydrogen atom); 100.3
- C-O: [CH2]C(N)(O)c1ccco1 + [O]C(F)(F)F; 99.7
- C-O: N[C](COC(F)(F)F)c1ccco1 + [OH] (hydroxyl radical); 81.1
- C-N: [NH2] (amino radical) + O[C](COC(F)(F)F)c1ccco1; 74.8
- C-C: N[C](O)c1ccco1 + [CH2]OC(F)(F)F; 74.1

NC(O)(CS)c1ccc(C(F)(F)F)cc1:

- C-F: NC(O)(CS)c1ccc([C](F)F)cc1 + [F] (fluorine atom); 119.6
- C-H: NC(O)(CS)c1c[c]c(C(F)(F)F)cc1 + [H] (hydrogen atom); 114.1
- C-H: NC(O)(CS)c1[c]cc(C(F)(F)F)cc1 + [H] (hydrogen atom); 113.4
- C-C: NC(O)(CS)c1cc[c]cc1 + F[C](F)F; 110.8
- O-H: NC([O])(CS)c1ccc(C(F)(F)F)cc1 + [H] (hydrogen atom); 105.8
- N-H: [NH]C(O)(CS)c1ccc(C(F)(F)F)cc1 + [H] (hydrogen atom); 102.7
- C-C: N[C](O)CS + FC(F)(F)c1cc[c]cc1; 97.7
- C-H: NC(O)([CH]S)c1ccc(C(F)(F)F)cc1 + [H] (hydrogen atom); 96.1
- S-H: NC(O)(C[S])c1ccc(C(F)(F)F)cc1 + [H] (hydrogen atom); 87.1
- C-O: N[C](CS)c1ccc(C(F)(F)F)cc1 + [OH] (hydroxyl radical); 84.8
- C-N: [NH2] (amino radical) + O[C](CS)c1ccc(C(F)(F)F)cc1; 78.4
- C-S: [CH2]C(N)(O)c1ccc(C(F)(F)F)cc1 + [SH] (sulfanyl radical); 77.7
- C-C: N[C](O)c1ccc(C(F)(F)F)cc1 + [CH2]S; 68.9